Bond dissociation enthalpy by substituent (computed, isolated molecules, 298.15 K, ±2 kJ/mol):

substituent      molecule                      product                                 bond dissociation enthalpy (kJ/mol)
amino            CC(=O)OCNC(=O)NCN             [CH2]OC(C)=O + [NH]C(=O)NCN             389
dimethylamino    CC(=O)OCNC(=O)NCN(C)C         [CH2]OC(C)=O + CN(C)CNC([NH])=O         392
H                CNC(=O)NCOC(C)=O              CNC([NH])=O + [CH2]OC(C)=O              396
acetyl           CC(=O)CNC(=O)NCOC(C)=O        CC(=O)CNC([NH])=O + [CH2]OC(C)=O        396
tert-butyl       CC(=O)OCNC(=O)NCC(C)(C)C      [CH2]OC(C)=O + CC(C)(C)CNC([NH])=O      396
benzyl           CC(=O)OCNC(=O)NCCc1ccccc1     [CH2]OC(C)=O + [NH]C(=O)NCCc1ccccc1     399
methylthio       CSCNC(=O)NCOC(C)=O            CSCNC([NH])=O + [CH2]OC(C)=O            399
carbamoyl        CC(=O)OCNC(=O)NCC(N)=O        [CH2]OC(C)=O + [NH]C(=O)NCC(N)=O        399
methoxycarbonyl  COC(=O)CNC(=O)NCOC(C)=O       COC(=O)CNC([NH])=O + [CH2]OC(C)=O       400
carboxy          CC(=O)OCNC(=O)NCC(=O)O        [CH2]OC(C)=O + [NH]C(=O)NCC(=O)O        400
phenyl           CC(=O)OCNC(=O)NCc1ccccc1      [CH2]OC(C)=O + [NH]C(=O)NCc1ccccc1      400
mercapto         CC(=O)OCNC(=O)NCS             [CH2]OC(C)=O + [NH]C(=O)NCS             401
methoxy          COCNC(=O)NCOC(C)=O            COCNC([NH])=O + [CH2]OC(C)=O            402
hydroxy          CC(=O)OCNC(=O)NCO             [CH2]OC(C)=O + [NH]C(=O)NCO             403
acetamido        CC(=O)NCNC(=O)NCOC(C)=O       CC(=O)NCNC([NH])=O + [CH2]OC(C)=O       403
bromo            CC(=O)OCNC(=O)NCBr            [CH2]OC(C)=O + [NH]C(=O)NCBr            403
fluoro           CC(=O)OCNC(=O)NCF             [CH2]OC(C)=O + [NH]C(=O)NCF             404
chloro           CC(=O)OCNC(=O)NCCl            [CH2]OC(C)=O + [NH]C(=O)NCCl            404
methylsulfonyl   CC(=O)OCNC(=O)NCS(C)(=O)=O    [CH2]OC(C)=O + CS(=O)(=O)CNC([NH])=O    404
nitro            CC(=O)OCNC(=O)NC[N+](=O)[O-]  [CH2]OC(C)=O + [NH]C(=O)NC[N+](=O)[O-]  412

substituent      molecule                             product                                    bond dissociation enthalpy (kJ/mol)
dimethylamino    CC(C)c1c[nH]c2cc(N(C)C)ccc12         CC(C)C1=C[N]c2cc(N(C)C)ccc21 + [H]         358
amino            CC(C)c1c[nH]c2cc(N)ccc12             CC(C)C1=C[N]c2cc(N)ccc21 + [H]             360
methylthio       CSc1ccc2c(C(C)C)c[nH]c2c1            CSc1ccc2c(c1)[N]C=C2C(C)C + [H]            368
cyclopropyl      CC(C)c1c[nH]c2cc(C3CC3)ccc12         CC(C)C1=C[N]c2cc(C3CC3)ccc21 + [H]         371
fluoro           CC(C)c1c[nH]c2cc(F)ccc12             CC(C)C1=C[N]c2cc(F)ccc21 + [H]             374
ethyl            CCc1ccc2c(C(C)C)c[nH]c2c1            CCc1ccc2c(c1)[N]C=C2C(C)C + [H]            375
phenyl           CC(C)c1c[nH]c2cc(-c3ccccc3)ccc12     CC(C)C1=C[N]c2cc(-c3ccccc3)ccc21 + [H]     375
acetamido        CC(=O)Nc1ccc2c(C(C)C)c[nH]c2c1       CC(=O)Nc1ccc2c(c1)[N]C=C2C(C)C + [H]       375
tert-butyl       CC(C)c1c[nH]c2cc(C(C)(C)C)ccc12      CC(C)C1=C[N]c2cc(C(C)(C)C)ccc21 + [H]      376
hydroxymethyl    CC(C)c1c[nH]c2cc(CO)ccc12            CC(C)C1=C[N]c2cc(CO)ccc21 + [H]            376
aminomethyl      CC(C)c1c[nH]c2cc(CN)ccc12            CC(C)C1=C[N]c2cc(CN)ccc21 + [H]            377
ethynyl          C#Cc1ccc2c(C(C)C)c[nH]c2c1           C#Cc1ccc2c(c1)[N]C=C2C(C)C + [H]           378
carbamoyl        CC(C)c1c[nH]c2cc(C(N)=O)ccc12        CC(C)C1=C[N]c2cc(C(N)=O)ccc21 + [H]        380
methoxycarbonyl  COC(=O)c1ccc2c(C(C)C)c[nH]c2c1       COC(=O)c1ccc2c(c1)[N]C=C2C(C)C + [H]       381
cyano            CC(C)c1c[nH]c2cc(C#N)ccc12           CC(C)C1=C[N]c2cc(C#N)ccc21 + [H]           382
carboxy          CC(C)c1c[nH]c2cc(C(=O)O)ccc12        CC(C)C1=C[N]c2cc(C(=O)O)ccc21 + [H]        382
formyl           CC(C)c1c[nH]c2cc(C=O)ccc12           CC(C)C1=C[N]c2cc(C=O)ccc21 + [H]           384
trifluoromethyl  CC(C)c1c[nH]c2cc(C(F)(F)F)ccc12      CC(C)C1=C[N]c2cc(C(F)(F)F)ccc21 + [H]      385
methylsulfonyl   CC(C)c1c[nH]c2cc(S(C)(=O)=O)ccc12    CC(C)C1=C[N]c2cc(S(C)(=O)=O)ccc21 + [H]    387
nitro            CC(C)c1c[nH]c2cc([N+](=O)[O-])ccc12  CC(C)C1=C[N]c2cc([N+](=O)[O-])ccc21 + [H]  387

substituent     molecule               product                        bond dissociation enthalpy (kJ/mol)
2-furyl         NC(CC1CC1)c1ccco1      N[C](CC1CC1)c1ccco1 + [H]      334
4-aminophenyl   Nc1ccc(C(N)CC2CC2)cc1  N[C](CC1CC1)c1ccc(N)cc1 + [H]  346
cyano           N#CC(N)CC1CC1          N#C[C](N)CC1CC1 + [H]          347
methoxymethyl   COCC(N)CC1CC1          COC[C](N)CC1CC1 + [H]          380
fluoromethyl    NC(CF)CC1CC1           N[C](CF)CC1CC1 + [H]           381
2-oxopropyl     CC(=O)CC(N)CC1CC1      CC(=O)C[C](N)CC1CC1 + [H]      381
allyl           C=CCC(N)CC1CC1         C=CC[C](N)CC1CC1 + [H]         381
2-hydroxyethyl  NC(CCO)CC1CC1          N[C](CCO)CC1CC1 + [H]          382
H               NCCC1CC1               N[CH]CC1CC1 + [H]              383
propargyl       C#CCC(N)CC1CC1         C#CC[C](N)CC1CC1 + [H]         384
cyanomethyl     N#CCC(N)CC1CC1         N#CC[C](N)CC1CC1 + [H]         384
hydroxymethyl   NC(CO)CC1CC1           N[C](CO)CC1CC1 + [H]           388